# Electron affinities of radicals (calculated, gas phase, 298.15 K, from a machine-learned potential, ±2 kJ/mol)

radical: anion, electron affinity (kJ/mol)
O=C[CH]Nc1cccc(S)c1: O=C[CH-]Nc1cccc(S)c1, 163
O=CC[N]c1cccc(S)c1: O=CC[N-]c1cccc(S)c1, 218
O=CCNc1cccc([S])c1: O=CCNc1cccc([S-])c1, 231